# Conformers, calculated (gas phase, atoms numbered as in the SMILES, hydrogens last, ±0.004 eV)

## N#Cc1ncccc1/N=N/C(=N\O)c1cc(C(F)F)ns1

conformer,shape,relative energy (eV)
1,C7-C8-N9-N10 -1°; N9-N10-C11-N12 180°; C11-N12-O13-H25 -180°; N10-C11-C14-C15 180°; C15-C16-C17-F18 60°,0.000
2,C7-C8-N9-N10 5°; N9-N10-C11-N12 -176°; C11-N12-O13-H25 -180°; N10-C11-C14-C15 175°; C15-C16-C17-F18 65°,0.003
3,C7-C8-N9-N10 3°; N9-N10-C11-N12 179°; C11-N12-O13-H25 180°; N10-C11-C14-C15 -3°; C15-C16-C17-F18 59°,0.061
4,C7-C8-N9-N10 -145°; N9-N10-C11-N12 -75°; C11-N12-O13-H25 -176°; N10-C11-C14-C15 4°; C15-C16-C17-F18 -58°,0.158
5,C7-C8-N9-N10 8°; N9-N10-C11-N12 -59°; C11-N12-O13-H25 -177°; N10-C11-C14-C15 -172°; C15-C16-C17-F18 -61°,0.180

## CC(=O)C(=O)Cc1ccc(F)cc1

conformer,shape,relative energy (eV)
1,C1-C2-C4-O5 -10°; C2-C4-C6-C7 -80°; C4-C6-C7-C8 -80°,0.000
2,C1-C2-C4-O5 -11°; C2-C4-C6-C7 -77°; C4-C6-C7-C8 -79°,0.000
3,C1-C2-C4-O5 -13°; C2-C4-C6-C7 -77°; C4-C6-C7-C8 -79°,0.000
4,C1-C2-C4-O5 0°; C2-C4-C6-C7 180°; C4-C6-C7-C8 89°,0.053

## COC(=O)N1CCC[C@H]1/C=C/[C@H]1Cc2ccccc2O1

conformer,shape,relative energy (eV)
1,C1-O2-C3-O4 1°; O2-C3-N5-C6 -7°; C8-C9-C10-C11 -137°; C10-C11-C12-C13 116°,0.000
2,C1-O2-C3-O4 -1°; O2-C3-N5-C6 174°; C8-C9-C10-C11 -132°; C10-C11-C12-C13 117°,0.011
3,C1-O2-C3-O4 0°; O2-C3-N5-C6 -16°; C8-C9-C10-C11 -126°; C10-C11-C12-C13 119°,0.016
4,C1-O2-C3-O4 0°; O2-C3-N5-C6 -7°; C8-C9-C10-C11 -137°; C10-C11-C12-C13 -118°,0.018
5,C1-O2-C3-O4 1°; O2-C3-N5-C6 -18°; C8-C9-C10-C11 -133°; C10-C11-C12-C13 -119°,0.046

## COC(=O)N1CCC[C@H]1/C=C/[C@@H]1Cc2ccccc2O1

conformer,shape,relative energy (eV)
1,C1-O2-C3-O4 -1°; O2-C3-N5-C6 176°; C8-C9-C10-C11 113°; C10-C11-C12-C13 118°,0.000
2,C1-O2-C3-O4 -6°; O2-C3-N5-C6 171°; C8-C9-C10-C11 -115°; C10-C11-C12-C13 112°,0.007
3,C1-O2-C3-O4 0°; O2-C3-N5-C6 -5°; C8-C9-C10-C11 -138°; C10-C11-C12-C13 113°,0.008
4,C1-O2-C3-O4 0°; O2-C3-N5-C6 -16°; C8-C9-C10-C11 -130°; C10-C11-C12-C13 111°,0.030
5,C1-O2-C3-O4 -4°; O2-C3-N5-C6 167°; C8-C9-C10-C11 -119°; C10-C11-C12-C13 -121°,0.035